Computed positions (Å), relaxed molecules. Atoms in the order of the SMILES, hydrogens last

C=C(C)CC(=O)SCO

atom  x (Å)   y (Å)   z (Å)
C1    1.290   -2.215  -0.383
C2    1.386   -0.886  -0.450
C3    1.713   -0.155  -1.715
C4    1.148   -0.039  0.778
C5    -0.191  0.661   0.681
O6    -0.388  1.623   -0.033
S7    -1.467  -0.081  1.647
C8    -2.794  1.091   1.207
O9    -3.170  1.039   -0.131
H10   1.450   -2.829  -1.257
H11   1.052   -2.717  0.545
H12   1.811   -0.845  -2.549
H13   0.942   0.579   -1.950
H14   2.649   0.395   -1.605
H15   1.907   0.742   0.852
H16   1.178   -0.654  1.676
H17   -2.440  2.080   1.498
H18   -3.647  0.807   1.816
H19   -2.430  1.404   -0.627

Double bonds: C1=C2, C5=O6

Angles: C1–C2–C3 123°, C1–C2–C4 120°, C3–C2–C4 117°, C2–C4–C5 110°, C4–C5–O6 123°, C4–C5–S7 114°, O6–C5–S7 123°, C5–S7–C8 97°, S7–C8–O9 114°

C#C/C=C\[C@@H](O)OC(C)=O

atom  x (Å)   y (Å)   z (Å)
C1    -3.011  -1.807  -0.403
C2    -2.722  -0.640  -0.505
C3    -2.414  0.748   -0.623
C4    -1.175  1.233   -0.767
C5    0.043   0.380   -0.832
O6    0.854   0.845   -1.851
O7    0.700   0.514   0.454
C8    1.772   -0.281  0.604
C9    2.378   -0.135  1.964
O10   2.183   -1.008  -0.270
H11   -3.259  -2.836  -0.316
H12   -3.251  1.432   -0.587
H13   -1.012  2.298   -0.849
H14   -0.201  -0.675  -0.953
H15   1.559   0.196   -1.952
H16   3.215   -0.816  2.063
H17   2.711   0.892   2.100
H18   1.628   -0.341  2.724

Double bonds: C3=C4, C8=O10
Triple bond: C1#C2

Angles: C1–C2–C3 179°, C2–C3–C4 124°, C3–C4–C5 124°, C4–C5–O6 109°, C4–C5–O7 106°, O6–C5–O7 111°, C5–O7–C8 114°, O7–C8–C9 112°, O7–C8–O10 123°, C9–C8–O10 125°